**Calculated conformers (isolated molecules, atoms numbered as in the SMILES, hydrogens last, machine-learned potential, ±0.1 kcal/mol)**

CC(=O)/C=C\[C@H](Cl)C=O

conformer	shape	energy above the lowest (kcal/mol)
1	C1-C2-C4-C5 174°; C4-C5-C6-Cl7 -163°; C5-C6-C8-O9 2°	0.00
2	C1-C2-C4-C5 177°; C4-C5-C6-Cl7 -166°; C5-C6-C8-O9 5°	0.01
3	C1-C2-C4-C5 168°; C4-C5-C6-Cl7 -139°; C5-C6-C8-O9 -8°	0.22
4	C1-C2-C4-C5 -176°; C4-C5-C6-Cl7 -116°; C5-C6-C8-O9 -9°	0.35
5	C1-C2-C4-C5 -177°; C4-C5-C6-Cl7 77°; C5-C6-C8-O9 -51°	1.92

CC(=O)C[C@H](C=O)/C=C/C(F)F

conformer	shape	energy above the lowest (kcal/mol)
1	C1-C2-C4-C5 180°; C2-C4-C5-C6 -64°; C4-C5-C6-O7 -34°; C4-C5-C8-C9 -121°; C8-C9-C10-F11 -118°	0.00
2	C1-C2-C4-C5 -171°; C2-C4-C5-C6 60°; C4-C5-C6-O7 24°; C4-C5-C8-C9 -125°; C8-C9-C10-F11 -122°	0.31
3	C1-C2-C4-C5 159°; C2-C4-C5-C6 -65°; C4-C5-C6-O7 -9°; C4-C5-C8-C9 -128°; C8-C9-C10-F11 -124°	0.32
4	C1-C2-C4-C5 -175°; C2-C4-C5-C6 -168°; C4-C5-C6-O7 1°; C4-C5-C8-C9 97°; C8-C9-C10-F11 120°	0.56
5	C1-C2-C4-C5 -165°; C2-C4-C5-C6 -160°; C4-C5-C6-O7 2°; C4-C5-C8-C9 -113°; C8-C9-C10-F11 -121°	0.81

CC(=O)C[C@H](C=O)/C=C\C(F)F

conformer	shape	energy above the lowest (kcal/mol)
1	C1-C2-C4-C5 -169°; C2-C4-C5-C6 -163°; C4-C5-C6-O7 -2°; C4-C5-C8-C9 -122°; C8-C9-C10-F11 -69°	0.00
2	C1-C2-C4-C5 149°; C2-C4-C5-C6 -66°; C4-C5-C6-O7 -3°; C4-C5-C8-C9 -143°; C8-C9-C10-F11 -77°	0.60
3	C1-C2-C4-C5 173°; C2-C4-C5-C6 61°; C4-C5-C6-O7 49°; C4-C5-C8-C9 -94°; C8-C9-C10-F11 70°	1.35
4	C1-C2-C4-C5 173°; C2-C4-C5-C6 -64°; C4-C5-C6-O7 -24°; C4-C5-C8-C9 -133°; C8-C9-C10-F11 -55°	1.65

CC(=O)C[C@H](C=O)/C=C/OC(C)=O

conformer	shape	energy above the lowest (kcal/mol)
1	C1-C2-C4-C5 158°; C2-C4-C5-C6 -65°; C4-C5-C6-O7 -10°; C4-C5-C8-C9 -127°; C8-C9-O10-C11 -179°	0.00
2	C1-C2-C4-C5 -178°; C2-C4-C5-C6 61°; C4-C5-C6-O7 31°; C4-C5-C8-C9 -121°; C8-C9-O10-C11 -179°	0.79
3	C1-C2-C4-C5 -164°; C2-C4-C5-C6 -161°; C4-C5-C6-O7 0°; C4-C5-C8-C9 -117°; C8-C9-O10-C11 172°	0.93

CC(=O)C[C@H](C=O)/C=C\OC(C)=O

conformer	shape	energy above the lowest (kcal/mol)
1	C1-C2-C4-C5 152°; C2-C4-C5-C6 -65°; C4-C5-C6-O7 -4°; C4-C5-C8-C9 -132°; C8-C9-O10-C11 177°	0.00
2	C1-C2-C4-C5 154°; C2-C4-C5-C6 -66°; C4-C5-C6-O7 -5°; C4-C5-C8-C9 -130°; C8-C9-O10-C11 177°	0.01
3	C1-C2-C4-C5 -173°; C2-C4-C5-C6 -166°; C4-C5-C6-O7 15°; C4-C5-C8-C9 81°; C8-C9-O10-C11 174°	0.47
4	C1-C2-C4-C5 -169°; C2-C4-C5-C6 -164°; C4-C5-C6-O7 14°; C4-C5-C8-C9 82°; C8-C9-O10-C11 180°	0.56
5	C1-C2-C4-C5 -172°; C2-C4-C5-C6 60°; C4-C5-C6-O7 23°; C4-C5-C8-C9 -130°; C8-C9-O10-C11 -180°	0.90

CC(=O)C[C@H](C=O)/C=C/Oc1ccccc1

conformer	shape	energy above the lowest (kcal/mol)
1	C1-C2-C4-C5 155°; C2-C4-C5-C6 -65°; C4-C5-C6-O7 -7°; C4-C5-C8-C9 -127°; C8-C9-O10-C11 -151°	0.00
2	C1-C2-C4-C5 157°; C2-C4-C5-C6 -64°; C4-C5-C6-O7 -10°; C4-C5-C8-C9 -128°; C8-C9-O10-C11 1°	0.35
3	C1-C2-C4-C5 -161°; C2-C4-C5-C6 -161°; C4-C5-C6-O7 0°; C4-C5-C8-C9 -112°; C8-C9-O10-C11 2°	0.95
4	C1-C2-C4-C5 160°; C2-C4-C5-C6 -65°; C4-C5-C6-O7 -12°; C4-C5-C8-C9 104°; C8-C9-O10-C11 154°	0.97
5	C1-C2-C4-C5 -177°; C2-C4-C5-C6 61°; C4-C5-C6-O7 28°; C4-C5-C8-C9 -123°; C8-C9-O10-C11 -149°	1.26